## Bond strengths (calculated, gas phase, 298.15 K, ±1.9 kJ/mol)

### CCCCCCC#N

| bond | radicals formed | bond dissociation enthalpy (kJ/mol) |
| --- | --- | --- |
| C-C | [CH2]CCCC + [CH2]C#N | 350 |
| C-C | ethyl radical, [CH2]C + [CH2]CCCC#N | 370 |
| C-C | [CH2]CC + [CH2]CCC#N | 374 |
| C-C | methyl radical, [CH3] + [CH2]CCCCC#N | 375 |
| C-C | [CH2]CCC + [CH2]CC#N | 379 |
| C-H | CCCCC[CH]C#N + hydrogen atom, [H] | 390 |
| C-H | C[CH]CCCCC#N + hydrogen atom, [H] | 414 |
| C-H | CC[CH]CCCC#N + hydrogen atom, [H] | 415 |
| C-H | CCC[CH]CCC#N + hydrogen atom, [H] | 415 |
| C-H | CCCC[CH]CC#N + hydrogen atom, [H] | 420 |
| C-H | [CH2]CCCCCC#N + hydrogen atom, [H] | 425 |
| C-C | [CH2]CCCCC + [C]#N | 509 |

### glycerol, OCC(O)CO

| bond | radicals formed | bond dissociation enthalpy (kJ/mol) |
| --- | --- | --- |
| C-C | [CH2]O + O[CH]CO | 355 |
| C-H | O[CH]C(O)CO + hydrogen atom, [H] | 392 |
| C-H | OC[C](O)CO + hydrogen atom, [H] | 400 |
| C-O | hydroxyl radical, [OH] + [CH2]C(O)CO | 402 |
| C-O | OC[CH]CO + hydroxyl radical, [OH] | 414 |
| O-H | [O]CC(O)CO + hydrogen atom, [H] | 440 |
| O-H | [O]C(CO)CO + hydrogen atom, [H] | 450 |

### C=CC=CCOC(C)=O

| bond | radicals formed | bond dissociation enthalpy (kJ/mol) |
| --- | --- | --- |
| C-O | [CH2]C=CC=C + CC([O])=O | 286 |
| C-H | C=CC=C[CH]OC(C)=O + hydrogen atom, [H] | 328 |
| C-C | C=CC=CCO[C]=O + methyl radical, [CH3] | 393 |
| C-H | [CH2]C(=O)OCC=CC=C + hydrogen atom, [H] | 412 |
| C-O | C=CC=CC[O] + acetyl radical, C[C]=O | 419 |
| C-C | [CH]=CC=C + [CH2]OC(C)=O | 422 |
| C-H | C=[C]C=CCOC(C)=O + hydrogen atom, [H] | 425 |
| C-H | C=C[C]=CCOC(C)=O + hydrogen atom, [H] | 428 |
| C-H | C=CC=[C]COC(C)=O + hydrogen atom, [H] | 463 |
| C-H | [CH]=CC=CCOC(C)=O + hydrogen atom, [H] | 469 |
| C-C | vinyl radical, [CH]=C + [CH]=CCOC(C)=O | 487 |